# Conformers (calculated, gas phase, atoms numbered as in the SMILES, hydrogens last, from a machine-learned potential, ±0.1 kcal/mol)

## NC[C@H]1C[C@@H](c2ccccc2)OC1=O

conformer	shape	ΔE (kcal/mol)
1	H15-N1-C2-C3 163°; N1-C2-C3-C4 -62°; C4-C5-C6-C7 -109°	0.00
2	H15-N1-C2-C3 165°; N1-C2-C3-C4 -62°; C4-C5-C6-C7 78°	0.05
3	H15-N1-C2-C3 65°; N1-C2-C3-C4 173°; C4-C5-C6-C7 -78°	0.74
4	H15-N1-C2-C3 -61°; N1-C2-C3-C4 -63°; C4-C5-C6-C7 -91°	1.24
5	H15-N1-C2-C3 171°; N1-C2-C3-C4 67°; C4-C5-C6-C7 -92°	1.65

## C1C[C@H]2CNC[C@H]2CN1

conformer	shape	ΔE (kcal/mol)
1	C4 on C3 equatorial; C6 on C7 axial	0.00
2	C4 on C3 axial; C6 on C7 equatorial	0.89
3	differs in other angles	3.26
4	differs in other angles	3.66
5	differs in other angles	3.87

## CP(C)C[C@H](O)CO

conformer	shape	ΔE (kcal/mol)
1	C1-P2-C4-C5 -83°; P2-C4-C5-O6 -58°; C4-C5-O6-H18 42°; C4-C5-C7-O8 61°; C5-C7-O8-H21 53°	0.00
2	C1-P2-C4-C5 -84°; P2-C4-C5-O6 -62°; C4-C5-O6-H18 52°; C4-C5-C7-O8 179°; C5-C7-O8-H21 -50°	0.04
3	C1-P2-C4-C5 -161°; P2-C4-C5-O6 59°; C4-C5-O6-H18 -48°; C4-C5-C7-O8 -178°; C5-C7-O8-H21 -44°; hydrogen bond O8-H···O6 2.27 Å	1.10
4	C1-P2-C4-C5 178°; P2-C4-C5-O6 -172°; C4-C5-O6-H18 -170°; C4-C5-C7-O8 177°; C5-C7-O8-H21 -172°; hydrogen bond O6-H···O8 2.22 Å	1.42
5	C1-P2-C4-C5 180°; P2-C4-C5-O6 -169°; C4-C5-O6-H18 -164°; C4-C5-C7-O8 174°; C5-C7-O8-H21 80°; hydrogen bond O6-H···O8 2.24 Å	1.65